**Geometry of F[C@@H]1C[C@H]1Cl, C3H4ClF, computed (isolated molecules, Å, at the energy minimum)**

Rotational constants (GHz): 10.735, 2.234, 2.012

9
C3H4ClF
F -0.629 -1.480 1.141
C 0.010 -0.846 0.117
C 0.669 0.458 0.415
C -0.605 0.404 -0.389
Cl -0.557 0.739 -2.104
H 0.460 -1.534 -0.581
H 1.588 0.683 -0.104
H 0.579 0.838 1.421
H -1.514 0.739 0.084